# Reaction thermochemistry, computed (isolated molecules, 298.15 K, machine-learned potential, ±0.8 kcal/mol)

reaction	type	ΔH (kcal/mol)	Gibbs energy of reaction (kcal/mol)
CC(C)(C)c1cnc(C2CC2)cn1 + methane, C ⇌ isobutane, CC(C)C + Cc1cnc(C2CC2)cn1	exchange of groups with methane	4.0	1.2
CC(C)(C)c1cnc(C2CC2)cn1 + nitric acid, O[N+](=O)[O-] ⇌ CC(C)(C)c1ncc(C2CC2)nc1[N+](=O)[O-] + water, O	nitration of the aromatic ring with nitric acid	-23.6	-22.1
CC(C)(C)c1cnc(C2CC2)cn1 + chlorine, ClCl ⇌ CC(C)(C)c1cnc(C2CC2Cl)cn1 + hydrogen chloride, Cl	chlorination of a saturated carbon	-28.1	-27.5
CC(C)(C)c1cnc(C2CC2)cn1 + chlorine, ClCl ⇌ CC(C)(CCl)c1cnc(C2CC2)cn1 + hydrogen chloride, Cl	chlorination of a saturated carbon	-29.2	-28.4
CC(C)(C)c1cnc(C2CC2)cn1 + hydrogen, [H][H] ⇌ CC(C)c1cnc(C(C)(C)C)cn1	opening of the three-membered ring with hydrogen	-35.6	-27.8
CC(C)(C)c1cnc(C2CC2)cn1 + chlorine, ClCl ⇌ CC(C)(C)c1cnc(C2CC2)c(Cl)n1 + hydrogen chloride, Cl	chlorination of the aromatic ring	-30.5	-29.8
CC(C)(C)c1cnc(C2CC2)cn1 + hydrogen, [H][H] ⇌ CCCc1cnc(C(C)(C)C)cn1	opening of the three-membered ring with hydrogen	-34.3	-26.6
CC(C)(C)c1cnc(C2CC2)cn1 + chlorine, ClCl ⇌ CC(C)(C)c1ncc(C2CC2)nc1Cl + hydrogen chloride, Cl	chlorination of the aromatic ring	-27.2	-26.4